## Computed reaction thermochemistry (gas phase, 298.15 K, from a machine-learned potential, ±0.7 kcal/mol)

reaction: reaction enthalpy (kcal/mol)
- C#Cc1ccc(-c2cccs2)s1 + O[N+](=O)[O-] = C#Cc1ccc(-c2cc([N+](=O)[O-])cs2)s1 + O: -28.3
- C#Cc1ccc(-c2cccs2)s1 + [H][H] = C=Cc1ccc(-c2cccs2)s1: -42.5
- C#Cc1ccc(-c2cccs2)s1 + ClCl = C#Cc1sc(-c2cccs2)cc1Cl + Cl: -27.4
- C#Cc1ccc(-c2cccs2)s1 + O[N+](=O)[O-] = C#Cc1ccc(-c2sccc2[N+](=O)[O-])s1 + O: -25.1
- C#Cc1ccc(-c2cccs2)s1 + C = C#C + Cc1ccc(-c2cccs2)s1: 7.6
- C#Cc1ccc(-c2cccs2)s1 + ClCl = C#Cc1ccc(-c2ccc(Cl)s2)s1 + Cl: -25.2
- C#Cc1ccc(Br)s1 + ClCl = C#Cc1cc(Cl)c(Br)s1 + Cl: -26.6
- C#Cc1ccc(Br)s1 + ClCl = C#Cc1sc(Br)cc1Cl + Cl: -26.9
- C#Cc1ccc(Br)s1 + Cl = C#Cc1ccc(Cl)s1 + Br: 1.7
- C#Cc1ccc(Br)s1 + C = C#C + Cc1ccc(Br)s1: 7.2
- C#Cc1ccc(Br)s1 + O[N+](=O)[O-] = C#Cc1cc([N+](=O)[O-])c(Br)s1 + O: -23.9
- C#Cc1ccc(Br)s1 + O[N+](=O)[O-] = C#Cc1sc(Br)cc1[N+](=O)[O-] + O: -24.9
- C#Cc1ccc(Br)s1 + [H][H] = C=Cc1ccc(Br)s1: -42.6
- C#Cc1ccc(C(=O)OC)s1 + ClCl = C#Cc1sc(C(=O)OC)cc1Cl + Cl: -26.9
- C#Cc1ccc(C(=O)OC)s1 + [H][H] = C=Cc1ccc(C(=O)OC)s1: -42.6
- C#Cc1ccc(C(=O)OC)s1 + ClCl = C#Cc1cc(Cl)c(C(=O)OC)s1 + Cl: -24.9
- C#Cc1ccc(C(=O)OC)s1 + C = C#Cc1ccc(C)s1 + COC=O: 9.1
- C#Cc1ccc(C(=O)OC)s1 + O = C#Cc1ccc(C(=O)O)s1 + CO: 5.3
- C#Cc1ccc(C(=O)OC)s1 + C = C#C + COC(=O)c1ccc(C)s1: 7.0
- C#Cc1ccc(C(=O)OC)s1 + O[N+](=O)[O-] = C#Cc1sc(C(=O)OC)cc1[N+](=O)[O-] + O: -24.8
- C#Cc1ccc(C(=O)OC)s1 + O[N+](=O)[O-] = C#Cc1cc([N+](=O)[O-])c(C(=O)OC)s1 + O: -20.7